## Electron affinities of radicals (calculated, gas phase, 298.15 K, from a machine-learned potential, ±0.02 eV)

| radical | anion | electron affinity (eV) |
| --- | --- | --- |
| [CH2]C(=O)OC1=CCC1 | [CH2-]C(=O)OC1=CCC1 | 2.071 |
| COc1cccc(C(=O)[N]CN(C)C)c1 | COc1cccc(C(=O)[N-]CN(C)C)c1 | 3.020 |